Effects of one substituent, computed (gas phase, 298.15 K, from a machine-learned potential, ±0.5 kcal/mol):

Bond dissociation enthalpy:

substituent: molecule; product; bond dissociation enthalpy (kcal/mol)
- ethyl: CCC1CCCCO1; CCC1C[CH]CCO1 + [H]; 98.9
- methyl: CC1CCCCO1; CC1C[CH]CCO1 + [H]; 99.0
- aminomethyl: NCC1CCCCO1; NCC1C[CH]CCO1 + [H]; 99.0
- dimethylamino: CN(C)C1CCCCO1; CN(C)C1C[CH]CCO1 + [H]; 99.1
- acetyl: CC(=O)C1CCCCO1; CC(=O)C1C[CH]CCO1 + [H]; 99.2
- benzyl: c1ccc(CC2CCCCO2)cc1; [CH]1CCOC(Cc2ccccc2)C1 + [H]; 99.3
- cyano: N#CC1CCCCO1; N#CC1C[CH]CCO1 + [H]; 99.7
- hydroxy: OC1CCCCO1; OC1C[CH]CCO1 + [H]; 99.8

- vinyl: C=CCSCN(C)C; C=C[CH]SCN(C)C + [H]; 84.0
- phenyl: CN(C)CSCc1ccccc1; CN(C)CS[CH]c1ccccc1 + [H]; 85.5
- acetyl: CC(=O)CSCN(C)C; CC(=O)[CH]SCN(C)C + [H]; 85.6
- dimethylamino: CN(C)CSCN(C)C; CN(C)[CH]SCN(C)C + [H]; 88.3
- mercapto: CN(C)CSCS; CN(C)CS[CH]S + [H]; 89.5
- tert-butyl: CN(C)CSCC(C)(C)C; CN(C)CS[CH]C(C)(C)C + [H]; 92.9
- trifluoromethyl: CN(C)CSCC(F)(F)F; CN(C)CS[CH]C(F)(F)F + [H]; 94.8
- fluoro: CN(C)CSCF; CN(C)CS[CH]F + [H]; 95.3

Deprotonation enthalpy:

substituent: molecule; product; deprotonation enthalpy (kcal/mol)
- nitro: O=[N+]([O-])CCCCCC(F)(F)F; O=[N+]([O-])[CH-]CCCCC(F)(F)F; 348.5
- formyl: O=CCCCCCC(F)(F)F; O=C[CH-]CCCCC(F)(F)F; 355.1
- acetyl: CC(=O)CCCCCC(F)(F)F; CC(=O)[CH-]CCCCC(F)(F)F; 356.4
- methylsulfonyl: CS(=O)(=O)CCCCCC(F)(F)F; CS(=O)(=O)[CH-]CCCCC(F)(F)F; 362.6
- carboxy: O=C(O)CCCCCC(F)(F)F; O=C(O)[CH-]CCCCC(F)(F)F; 363.3
- methoxycarbonyl: COC(=O)CCCCCC(F)(F)F; COC(=O)[CH-]CCCCC(F)(F)F; 363.3
- carbamoyl: NC(=O)CCCCCC(F)(F)F; NC(=O)[CH-]CCCCC(F)(F)F; 365.3
- cyano: N#CCCCCCC(F)(F)F; N#C[CH-]CCCCC(F)(F)F; 369.2